Enthalpies of homolysis (calculated, gas phase, 298.15 K, from a machine-learned potential, ±2 kJ/mol)

CP(C)COP(=O)(O)O:

bond,radicals formed,enthalpy of homolysis (kJ/mol)
C-P,C[P]C + [CH2]OP(=O)(O)O,303.2
C-P,[CH3] + C[P]COP(=O)(O)O,319.6
C-O,[CH2]P(C)C + [O]P(=O)(O)O,362.8
C-H,CP(C)[CH]OP(=O)(O)O + [H],402.1
C-H,[CH2]P(C)COP(=O)(O)O + [H],406.4
O-P,CP(C)C[O] + O=[P](O)O,440.9
O-H,CP(C)COP([O])(=O)O + [H],477.3
O-P,CP(C)CO[P](=O)O + [OH],517.3

SC=Cc1cccs1:

bond,radicals formed,enthalpy of homolysis (kJ/mol)
S-H,[S]C=Cc1cccs1 + [H],314.7
C-S,[SH] + [CH]=Cc1cccs1,364.3
C-H,SC=[C]c1cccs1 + [H],425.8
C-H,S[C]=Cc1cccs1 + [H],436.5
C-H,SC=Cc1[c]ccs1 + [H],473.3
C-H,SC=Cc1c[c]cs1 + [H],484.0
C-H,SC=Cc1cc[c]s1 + [H],492.4
C-C,[CH]=CS + [c]1cccs1,511.8

FC(F)Cc1ccsc1:

bond,radicals formed,enthalpy of homolysis (kJ/mol)
C-C,F[CH]F + [CH2]c1ccsc1,351.6
C-H,FC(F)[CH]c1ccsc1 + [H],381.0
C-H,F[C](F)Cc1ccsc1 + [H],426.4
C-C,[CH2]C(F)F + [c]1ccsc1,450.9
C-H,FC(F)Cc1[c]csc1 + [H],484.0
C-H,FC(F)Cc1c[c]sc1 + [H],493.0
C-H,FC(F)Cc1[c]scc1 + [H],493.5
C-F,[F] + F[CH]Cc1ccsc1,508.7

C=CCC1C=CC=C1:

bond,radicals formed,enthalpy of homolysis (kJ/mol)
C-C,[CH2]C=C + [CH]1C=CC=C1,235.9
C-H,C=CC[C]1C=CC=C1 + [H],332.0
C-H,C=C[CH]C1C=CC=C1 + [H],357.9
C-C,[CH]=C + [CH2]C1C=CC=C1,422.2
C-H,C=[C]CC1C=CC=C1 + [H],451.2
C-H,[CH]=CCC1C=CC=C1 + [H],465.6
C-H,C=CCC1C=[C]C=C1 + [H],482.2
C-H,C=CCC1[C]=CC=C1 + [H],485.5

NCc1ccnc(N)c1:

bond,radicals formed,enthalpy of homolysis (kJ/mol)
C-N,[NH2] + [CH2]c1ccnc(N)c1,312.4
C-H,N[CH]c1ccnc(N)c1 + [H],334.8
N-H,[NH]c1cc(CN)ccn1 + [H],396.8
C-C,[CH2]N + Nc1c[c]ccn1,398.8
N-H,[NH]Cc1ccnc(N)c1 + [H],417.7
C-N,NCc1c[c]ncc1 + [NH2],439.7
C-H,NCc1c[c]nc(N)c1 + [H],449.7
C-H,NCc1[c]c(N)ncc1 + [H],473.4
C-H,NCc1[c]cnc(N)c1 + [H],478.5